Reaction thermochemistry (calculated, isolated molecules, 298.15 K, ±1.7 to 4 kJ/mol)

reaction: reaction enthalpy (kJ/mol)
- O=c1cc(C(F)(F)F)[nH]c(=O)[nH]1 + ClCl -> O=c1[nH]c(C(F)(F)F)c(Cl)c(=O)[nH]1 + Cl: -89.7
- O=c1cc(C(F)(F)F)[nH]c(=O)[nH]1 + C -> Cc1cc(=O)[nH]c(=O)[nH]1 + FC(F)F: -10.9
- O=c1cc(C(F)(F)F)[nH]c(=O)[nH]1 + O[N+](=O)[O-] -> O=c1[nH]c(C(F)(F)F)c([N+](=O)[O-])c(=O)[nH]1 + O: -60.8
- COc1ccc(C2C=CC2)cc1 + [H][H] -> COc1ccc(C2CCC2)cc1: -135.6
- COc1ccc(C2C=CC2)cc1 + O[N+](=O)[O-] -> COc1ccc(C2C=CC2)c([N+](=O)[O-])c1 + O: -121.8
- COc1ccc(C2C=CC2)cc1 + BrBr -> COc1ccc(C2CC(Br)C2Br)cc1: -149.6
- COc1ccc(C2C=CC2)cc1 + ClCl -> COc1ccc(C2C=CC2)cc1Cl + Cl: -117.1
- COc1ccc(C2C=CC2)cc1 + Cl -> COc1ccc(C2CCC2Cl)cc1: -88.3
- COc1ccc(C2C=CC2)cc1 + Cl -> COc1ccc(C2CC(Cl)C2)cc1: -86.7
- COc1ccc(C2C=CC2)cc1 + Br -> COc1ccc(C2CC(Br)C2)cc1: -93.9
- COc1ccc(C2C=CC2)cc1 + O -> COc1ccc(C2CCC2O)cc1: -67.2
- CC(=O)CC(=O)C=CC(O)C(N)=O + [H][H] -> CC(=O)CC(=O)CCC(O)C(N)=O: -120.8
- CC(=O)CC(=O)C=CC(O)C(N)=O + Br -> CC(=O)CC(=O)C(Br)CC(O)C(N)=O: -54.0
- CC(=O)CC(=O)C=CC(O)C(N)=O + C -> C=CC(O)C(N)=O + CC(=O)CC(C)=O: 30.3
- CC(=O)CC(=O)C=CC(O)C(N)=O + CO -> COC(O)(C=CC(O)C(N)=O)CC(C)=O: -36.7
- CC(=O)CC(=O)C=CC(O)C(N)=O + O -> CC(O)(O)CC(=O)C=CC(O)C(N)=O: -27.7
- CC(=O)CC(=O)C=CC(O)C(N)=O + [H][H] -> CC(=O)CC(O)C=CC(O)C(N)=O: -59.4
- CC(=O)CC(=O)C=CC(O)C(N)=O + ClCl -> CC(=O)C(Cl)C(=O)C=CC(O)C(N)=O + Cl: -103.3
- CC(=O)CC(=O)C=CC(O)C(N)=O + O -> CC(=O)CC(=O)CC(O)C(O)C(N)=O: -49.6
- CC#CCP + C -> CC#CC + CP: 6.2
- CC#CCP + [H][H] -> CC=CCP: -163.5
- CC#CCP + ClCl -> CC#CC(P)Cl + Cl: -104.9
- CC#CCP + ClCl -> PCC#CCCl + Cl: -101.9
- CC#CCP + C -> C#CC + CCP: 24.4
- COP(=O)(OC)OC1CCCC1Cl + O -> COP(=O)(OC)OC1CCCC1O + Cl: 8.9
- COP(=O)(OC)OC1CCCC1Cl -> COP(=O)(OC)OC1C=CCC1 + Cl: 60.9
- COP(=O)(OC)OC1CCCC1Cl + ClCl -> COP(=O)(OCCl)OC1CCCC1Cl + Cl: -118.5
- COP(=O)(OC)OC1CCCC1Cl + ClCl -> COP(=O)(OC)OC1(Cl)CCCC1Cl + Cl: -124.6
- COP(=O)(OC)OC1CCCC1Cl -> COP(=O)(OC)OC1=CCCC1 + Cl: 64.0
- COP(=O)(OC)OC1CCCC1Cl + O -> COP(=O)(O)OC + OC1CCCC1Cl: 11.0
- COP(=O)(OC)OC1CCCC1Cl + O -> CO + COP(=O)(O)OC1CCCC1Cl: 13.6
- O=[N+]([O-])CC(O)CBr + 3 [H][H] -> NCC(O)CBr + 2 O: -442.4
- O=[N+]([O-])CC(O)CBr + ClCl -> O=[N+]([O-])CC(O)C(Cl)Br + Cl: -104.9
- O=[N+]([O-])CC(O)CBr -> O=[N+]([O-])CC=CBr + O: 59.9
- O=[N+]([O-])CC(O)CBr + C -> CBr + CC(O)C[N+](=O)[O-]: 9.7
- O=[N+]([O-])CC(O)CBr + N -> NCC(O)C[N+](=O)[O-] + Br: 10.1
- O=[N+]([O-])CC(O)CBr + C -> CC(O)CBr + C[N+](=O)[O-]: 10.1
- O=[N+]([O-])CC(O)CBr -> C=C(O)C[N+](=O)[O-] + Br: 54.6
- O=[N+]([O-])CC(O)CBr -> O=[N+]([O-])C=CCBr + O: 56.6